Interaction energies (computed, gas phase, molecules kept rigid in the shapes that they have in contact, zero with the same shapes far apart, ±0.1 kcal/mol)

Fc1ccccc1 and Fc1ccccc1, C···C:

| distance (Å) | interaction energy (kcal/mol) |
| --- | --- |
| 3.04 | -1.4 |
| 3.24 | -3.3 |
| 3.44 | -3.7 |
| 3.64 | -3.5 |
| 3.84 | -3.0 |
| 4.14 | -2.3 |
| 4.44 | -1.7 |
| 4.94 | -0.9 |
| 5.44 | -0.5 |
| 6.44 | -0.2 |
| 7.44 | -0.1 |
| 9.44 | 0.0 |

O and c1ccccc1, H···C:

| distance (Å) | interaction energy (kcal/mol) |
| --- | --- |
| 2.21 | -1.8 |
| 2.41 | -3.0 |
| 2.61 | -3.2 |
| 2.81 | -3.1 |
| 3.01 | -2.8 |
| 3.31 | -2.2 |
| 3.61 | -1.7 |
| 4.11 | -1.1 |
| 4.61 | -0.8 |
| 5.61 | -0.4 |
| 6.61 | -0.2 |
| 8.61 | -0.1 |

CB[C@@H]1CO1 and c1cc[nH]c1, B···N:

| distance (Å) | interaction energy (kcal/mol) |
| --- | --- |
| 2.34 | -5.4 |
| 2.54 | -8.6 |
| 2.74 | -9.4 |
| 2.94 | -8.9 |
| 3.14 | -8.0 |
| 3.44 | -6.3 |
| 3.74 | -4.8 |
| 4.24 | -3.1 |
| 4.74 | -2.0 |
| 5.74 | -0.9 |
| 6.74 | -0.4 |
| 8.74 | -0.2 |